(BN)4 clusters by shape (±0.4 kcal/mol), computed

| shape | neighbours per atom | length × width × height (Å) | energy above the lowest (kcal/mol) |
| --- | --- | --- | --- |
| flat ring | 2.0 | 2.9 × 2.9 × 0.0 | 0.0 |
| cube | 3.0 | 1.8 × 1.8 × 1.7 | 126.9 |

Lowest (Å):
B (1.48, -0.00, -0.01); N (1.33, 1.33, 0.02); B (-0.00, 1.47, 0.04); N (-1.33, 1.32, 0.06); B (-1.47, -0.01, 0.04); N (-1.33, -1.34, 0.03); B (0.01, -1.48, -0.01); N (1.33, -1.33, -0.04)


(LiCl)20 clusters by shape (±0.4 kcal/mol)

shape: stack of 5 rings of 8 atoms, hollow cage, stack of 4 rings of 10 atoms, block of 2 × 4 × 5 atoms
neighbours per atom: 3.6, 3.0, 3.5, 4.1
length × width × height (Å): 9.8 × 6.0 × 6.0, 10.4 × 9.5 × 5.7, 8.0 × 7.7 × 7.5, 9.8 × 7.6 × 2.8
energy above the lowest of the shapes tried (kcal/mol): 26.0, 20.7, 38.9, 0.0

Lowest (Å):
Li 0.216 0.114 0.076
Cl -0.196 -0.230 2.308
Li 0.155 -0.050 4.677
Cl -0.181 -0.236 7.047
Li 0.246 0.102 9.276
Cl -0.213 2.357 -0.222
Li -0.010 2.266 2.260
Cl -0.214 2.287 4.681
Li 0.006 2.259 7.102
Cl -0.178 2.344 9.586
Li 0.092 4.765 -0.037
Cl -0.185 4.704 2.321
Li 0.060 4.792 4.684
Cl -0.169 4.698 7.050
Li 0.127 4.749 9.407
Cl -0.153 7.118 -0.099
Li 0.086 7.078 2.269
Cl -0.176 7.281 4.690
Li 0.103 7.072 7.108
Cl -0.116 7.104 9.480
Cl 2.445 -0.079 -0.121
Li 2.225 -0.048 2.250
Cl 2.503 -0.258 4.669
Li 2.240 -0.056 7.089
Cl 2.476 -0.095 9.459
Li 2.201 2.275 -0.049
Cl 2.499 2.327 2.307
Li 2.264 2.233 4.673
Cl 2.514 2.319 7.037
Li 2.234 2.259 9.396
Cl 2.505 4.682 -0.229
Li 2.325 4.766 2.255
Cl 2.541 4.737 4.676
Li 2.341 4.759 7.098
Cl 2.540 4.666 9.579
Li 2.077 6.923 0.080
Cl 2.507 7.261 2.310
Li 2.171 7.074 4.681
Cl 2.523 7.255 7.049
Li 2.112 6.907 9.280


(RbF)14 clusters by shape (from a machine-learned potential, ±0.4 kcal/mol)

shape        neighbours per atom  length × width × height (Å)  energy above the lowest of the shapes tried (kcal/mol)
irregular    3.6                  15.1 × 5.1 × 4.0             0.0
hollow cage  3.0                  9.0 × 8.6 × 6.8              13.0

Lowest (Å):
F (0.71, 2.30, 7.26); Rb (1.67, -0.07, 7.56); Rb (-1.75, 1.58, 7.45); F (-0.80, -0.80, 7.59); Rb (0.79, 2.26, 4.61); F (1.57, -0.31, 4.96); F (-1.76, 1.29, 4.85); F (0.53, 1.74, 2.00); Rb (-1.99, 1.13, 2.20); Rb (-0.93, -1.28, 5.00); Rb (1.74, -0.66, 2.31); F (-0.95, -1.38, 2.29); Rb (0.62, 1.00, -0.63); F (2.83, -0.40, -0.06); F (-2.22, 0.66, -0.44); F (0.06, 1.86, -3.09); Rb (-2.52, 1.92, -2.74); Rb (-1.76, -1.91, -0.12); Rb (2.73, -1.67, -2.25); F (0.17, -1.67, -1.76); Rb (1.79, 2.04, -4.96); F (2.38, -0.52, -4.62); F (-2.64, 0.61, -4.91); F (-0.48, -1.84, -6.67); Rb (-1.75, 0.32, -7.30); Rb (-0.44, -0.79, -4.20); Rb (1.89, -1.14, -7.12); F (0.74, 1.18, -7.15)


(SrO)20 clusters by shape (±1.7 kJ/mol)

| shape | neighbours per atom | length × width × height (Å) | energy above the lowest of the shapes tried (kJ/mol) |
| --- | --- | --- | --- |
| stack of 5 rings of 8 atoms | 3.6 | 9.7 × 5.9 × 5.9 | 395 |
| block of 2 × 4 × 5 atoms | 4.1 | 9.9 × 7.5 × 2.6 | 0 |
| hollow cage | 3.0 | 10.6 × 9.7 × 5.9 | 713 |
| stack of 4 rings of 10 atoms | 3.5 | 7.9 × 7.6 × 7.4 | 603 |

Lowest (Å):
atom,x,y,z
Sr,0.155,0.367,0.487
O,0.192,0.316,2.851
Sr,0.115,0.249,5.326
O,0.198,0.319,7.800
Sr,0.166,0.374,10.164
O,0.192,2.722,0.433
Sr,0.033,2.763,2.871
O,0.163,2.704,5.323
Sr,0.038,2.765,7.776
O,0.202,2.728,10.213
Sr,0.058,5.206,0.369
O,0.103,5.252,2.831
Sr,0.018,5.236,5.321
O,0.107,5.255,7.811
Sr,0.067,5.213,10.274
O,0.276,7.549,0.517
Sr,0.055,7.715,2.859
O,0.209,7.653,5.319
Sr,0.059,7.718,7.779
O,0.283,7.556,10.120
O,2.381,0.423,0.521
Sr,2.610,0.263,2.862
O,2.463,0.326,5.323
Sr,2.616,0.266,7.784
O,2.392,0.431,10.125
Sr,2.596,2.766,0.366
O,2.560,2.724,2.830
Sr,2.653,2.743,5.321
O,2.565,2.728,7.812
Sr,2.606,2.774,10.275
O,2.463,5.250,0.428
Sr,2.630,5.213,2.866
O,2.508,5.276,5.319
Sr,2.634,5.217,7.772
O,2.472,5.257,10.210
Sr,2.502,7.603,0.477
O,2.472,7.659,2.841
Sr,2.556,7.730,5.317
O,2.476,7.663,7.793
Sr,2.509,7.611,10.157